Distorted molecules, calculated forces (nN, ±0.014) and positions (pm). Atoms in the order of the SMILES, hydrogens last

C=C[C@@H](Cc1ccccc1)OC/C=C\SC:

Energy above the relaxed shape: 116 zJ

{"atoms": ["C", "C", "C", "C", "C", "C", "C", "C", "C", "C", "O", "C", "C", "C", "S", "C", "H", "H", "H", "H", "H", "H", "H", "H", "H", "H", "H", "H", "H", "H", "H", "H", "H", "H"],
 "forces": [[2.241, 1.422, -1.277], [-3.991, -0.189, -1.284], [2.184, 1.559, -1.539], [-2.55, 0.704, 1.741], [0.078, 0.441, -0.178], [1.086, 3.024, -2.185], [-1.896, -3.101, 2.439], [-0.602, 2.333, -1.694], [-4.748, -1.967, 3.42], [6.1, -2.66, -0.355], [0.166, -0.468, 1.569], [-0.854, 2.325, -2.901], [-2.982, 0.987, -1.801], [3.651, -0.327, 1.942], [0.614, 0.376, -1.057], [0.486, 2.68, -0.681], [0.957, -0.019, 0.423], [-1.694, -1.811, 2.123], [0.934, -0.182, 0.412], [0.135, 0.004, 0.158], [0.483, -1.799, -0.084], [0.433, -0.177, -0.288], [-0.629, 0.199, -0.032], [0.237, 0.557, -0.375], [0.334, 0.325, -0.318], [2.672, -0.672, -0.354], [-1.645, 2.41, -1.198], [-0.074, -0.639, 0.653], [1.163, -1.411, 0.249], [-0.378, -0.669, 0.921], [-1.109, -0.586, 0.677], [-1.069, -1.085, 0.728], [-0.176, -1.182, -1.308], [0.445, -0.399, 1.453]],
 "positions": [[-134.5, -225.3, 250.4], [-190.9, -176.0, 142.7], [-129.2, -90.9, 41.0], [-136.8, -143.4, -103.6], [-61.6, -59.2, -197.7], [-117.5, 47.7, -263.6], [-38.1, 133.3, -347.8], [96.6, 102.7, -365.0], [155.2, -3.8, -304.7], [71.1, -81.8, -217.6], [-189.0, 39.7, 37.5], [-131.5, 124.4, 139.4], [2.8, 172.4, 88.3], [116.6, 158.4, 149.9], [132.6, 82.4, 311.0], [305.8, 32.1, 296.2], [-31.5, -202.3, 267.1], [-183.7, -284.2, 319.0], [-298.9, -191.8, 123.0], [-22.7, -78.6, 63.6], [-98.9, -242.2, -104.1], [-244.2, -145.6, -127.4], [-221.1, 70.0, -248.4], [-88.6, 214.3, -396.4], [154.7, 165.3, -430.0], [255.3, -27.4, -316.5], [122.9, -171.8, -166.5], [-124.4, 77.2, 235.6], [-202.5, 211.9, 144.6], [4.4, 224.6, -9.1], [210.8, 197.7, 106.0], [372.5, 120.0, 276.1], [320.8, -35.6, 216.2], [333.4, -16.8, 386.1]]}

C#C/C=C\C(=O)C[N+](=O)[O-]:

Energy above the relaxed shape: 190 zJ

{"atoms": ["C", "C", "C", "C", "C", "O", "C", "N", "O", "O", "H", "H", "H", "H", "H"],
 "forces": [[4.005, -12.269, -1.327], [-3.525, 10.335, 0.994], [1.607, 4.506, -2.354], [-4.834, -1.0, 6.862], [5.83, -1.587, -3.832], [-1.333, -1.432, 1.225], [-5.329, 6.106, -3.547], [5.927, 2.426, 0.303], [2.03, -5.963, -1.221], [-5.937, 2.444, 0.05], [-1.302, 1.828, 0.238], [0.839, -0.864, -1.066], [0.681, -1.423, -0.835], [2.436, -2.389, 3.686], [-1.095, -0.719, 0.825]],
 "positions": [[-11.4, -210.2, 136.0], [-30.5, -97.3, 150.1], [-83.1, 34.3, 158.4], [-54.0, 141.6, 68.7], [18.8, 148.5, -50.5], [44.3, 252.2, -112.0], [97.1, 15.6, -99.5], [-7.2, -82.6, -150.4], [45.1, -183.1, -183.4], [-118.4, -53.8, -171.4], [32.1, -310.5, 123.0], [-144.4, 64.7, 245.7], [-100.0, 238.2, 101.4], [152.9, -29.8, -28.6], [160.1, 47.4, -185.6]]}

Cc1ccc(-c2cnc[nH]2)cc1:

Energy above the relaxed shape: 650 zJ

{"atoms": ["C", "C", "C", "C", "C", "C", "C", "N", "C", "N", "C", "C", "H", "H", "H", "H", "H", "H", "H", "H", "H", "H"],
 "forces": [[-2.792, -8.046, -3.765], [3.964, -11.518, 7.115], [1.99, 0.415, -3.405], [-1.232, 3.492, 8.297], [-0.014, 8.1, 7.225], [-3.683, -16.911, -2.191], [-2.935, -4.388, -0.308], [3.952, 4.264, 6.1], [-2.585, 3.421, -9.867], [4.364, 11.361, -1.072], [1.001, -9.713, -0.231], [-3.332, 15.622, -6.537], [0.6, 0.901, -0.391], [-1.082, 0.83, 1.402], [1.708, 5.852, 2.09], [-2.031, 2.954, -2.442], [1.109, -5.956, -3.202], [1.586, 3.327, 1.145], [-0.212, -2.832, 2.217], [-0.9, -0.951, -2.143], [-0.287, 2.176, -0.33], [0.811, -2.399, 0.288]],
 "positions": [[31.9, 9.0, 381.9], [7.4, -2.7, 230.0], [21.6, -130.8, 168.4], [21.6, -128.9, 18.5], [-3.0, -14.8, -54.0], [-11.8, -1.2, -189.3], [-42.8, -113.6, -277.9], [-53.4, -80.1, -415.2], [-8.2, 46.7, -396.3], [-5.3, 91.6, -272.5], [-15.6, 116.6, 20.8], [-4.4, 101.4, 159.1], [97.4, -71.9, 416.7], [-62.0, -24.8, 421.3], [59.7, 100.3, 409.1], [62.9, -222.2, 230.2], [34.8, -213.6, -30.9], [-82.0, -221.5, -262.9], [0.9, 127.6, -479.0], [37.1, 179.8, -237.0], [-45.2, 200.9, -33.6], [-21.3, 204.7, 204.8]]}

OCC/C=C\[C@@H](O)c1ccncc1:

Energy above the relaxed shape: 950 zJ

{"atoms": ["O", "C", "C", "C", "C", "C", "O", "C", "C", "C", "N", "C", "C", "H", "H", "H", "H", "H", "H", "H", "H", "H", "H", "H", "H", "H"],
 "forces": [[2.395, 3.546, 4.097], [2.101, 1.9, -6.717], [-1.347, -2.157, -5.541], [-17.71, 5.357, 1.762], [-2.758, -4.489, 12.878], [1.248, 6.74, -2.029], [6.992, -0.596, 8.353], [0.271, -13.761, -1.93], [5.755, 5.511, 7.053], [-1.078, -7.697, -3.152], [-0.515, -16.988, -8.992], [-6.818, 19.221, 1.28], [0.579, -2.249, -2.661], [-1.597, -3.394, -3.298], [-2.758, -0.106, 1.557], [-0.233, -0.299, 4.588], [0.656, -1.518, 1.195], [-0.481, 0.308, 1.894], [16.542, -1.33, -3.05], [2.953, 1.29, -7.862], [0.511, -0.931, 0.406], [-4.947, -0.332, -5.745], [-0.803, 0.03, -0.009], [-0.739, 4.565, 0.311], [3.753, -2.08, 3.319], [-1.97, 9.462, 2.296]],
 "positions": [[85.8, 172.8, 263.4], [177.2, 70.9, 311.8], [153.3, -51.2, 231.4], [191.1, -47.6, 79.1], [110.0, 1.3, -24.2], [-43.1, 12.7, -6.3], [-82.5, 157.6, 12.3], [-106.2, -3.5, -135.7], [-103.3, -150.6, -190.1], [-166.3, -180.5, -298.5], [-243.3, -90.6, -358.9], [-246.9, 19.3, -322.0], [-190.0, 68.2, -204.4], [108.3, 253.8, 324.5], [287.4, 99.1, 288.1], [155.7, 46.8, 408.4], [214.4, -128.7, 269.6], [50.9, -86.8, 221.9], [280.9, -53.5, 68.2], [151.4, 14.1, -111.2], [-92.6, -42.6, 71.6], [-13.2, 177.3, 103.0], [-30.8, -218.1, -143.7], [-160.1, -295.3, -332.2], [-327.0, 91.2, -389.3], [-197.9, 158.6, -173.0]]}

C#CC(O)(O)CCCl:

Energy above the relaxed shape: 38 zJ

{"atoms": ["C", "C", "C", "O", "O", "C", "C", "Cl", "H", "H", "H", "H", "H", "H", "H"],
 "forces": [[0.182, 1.517, 2.606], [-0.004, -0.374, -0.793], [1.071, 1.811, -0.624], [-1.913, -0.573, 1.557], [-0.287, -3.705, -2.583], [-0.378, 2.225, 1.386], [-2.238, 1.049, -3.594], [0.156, 0.245, -0.001], [-0.097, -1.189, -2.14], [1.76, 0.234, -1.162], [-0.665, 2.046, 3.017], [0.505, -0.115, 0.378], [-0.17, -1.461, 0.049], [1.746, -1.269, 1.55], [0.331, -0.445, 0.355]],
 "positions": [[37.1, -122.6, -275.7], [42.5, -62.1, -171.4], [48.3, 4.4, -40.6], [147.3, -52.5, 39.9], [83.7, 142.3, -68.2], [-84.3, -14.1, 31.4], [-82.5, 25.0, 182.8], [-69.3, 202.2, 205.6], [38.3, -171.4, -366.1], [229.4, -47.7, -4.8], [64.1, 188.6, 9.4], [-162.3, 41.5, -22.7], [-110.7, -117.1, 25.6], [0.5, -17.3, 229.2], [-178.9, 0.0, 225.5]]}

C[S@@](=O)COC[N+](=O)[O-]:

Energy above the relaxed shape: 233 zJ

{"atoms": ["C", "S", "O", "C", "O", "C", "N", "O", "O", "H", "H", "H", "H", "H", "H", "H"],
 "forces": [[-1.988, 1.303, -0.265], [8.001, -8.069, -3.985], [-4.962, 4.249, 3.814], [-0.511, 2.346, 0.156], [-0.532, -0.533, 0.55], [0.247, -0.221, -0.104], [0.027, 0.02, -0.063], [-0.005, -0.025, 0.032], [-0.122, 0.019, 0.042], [-0.943, 0.196, -0.962], [0.231, 0.016, 0.353], [0.437, -0.064, 0.403], [-0.246, -0.316, 0.051], [0.563, 1.147, -0.099], [-0.034, 0.017, 0.036], [-0.159, -0.088, 0.041]],
 "positions": [[-238.8, -91.9, -27.4], [-134.0, -102.0, 110.0], [-15.7, -215.0, 39.0], [-37.2, 43.9, 88.5], [9.6, 72.3, -40.8], [136.4, 26.2, -68.6], [242.6, 122.2, -17.2], [210.0, 207.9, 62.9], [355.0, 102.0, -59.7], [-308.9, -16.5, 8.0], [-290.1, -186.7, -41.9], [-189.6, -60.6, -119.1], [42.9, 44.8, 162.4], [-112.0, 118.5, 115.1], [150.6, 23.3, -176.0], [159.3, -70.0, -23.3]]}